Computed enthalpies of homolysis (gas phase, 298.15 K, from a machine-learned potential, ±2 kJ/mol)

**C#CCC=O**

| bond | radicals formed | enthalpy of homolysis (kJ/mol) |
| --- | --- | --- |
| C-H | [C]#CCC=O + hydrogen atom ([H]) | 559.5 |
| C-C | [C]#C + [CH2]C=O | 487.6 |
| C-H | C#CC[C]=O + hydrogen atom ([H]) | 377.6 |
| C-H | C#C[CH]C=O + hydrogen atom ([H]) | 347.7 |
| C-C | C#C[CH2] + formyl radical ([CH]=O) | 296.8 |

**C#CCCC#CC(C)=O**

| bond | radicals formed | enthalpy of homolysis (kJ/mol) |
| --- | --- | --- |
| C-H | [C]#CCCC#CC(C)=O + hydrogen atom ([H]) | 558.4 |
| C-C | [C]#C + [CH2]CC#CC(C)=O | 525.8 |
| C-C | C#CC[CH2] + [C]#CC(C)=O | 524.6 |
| C-C | [C]#CCCC#C + acetyl radical (C[C]=O) | 484.2 |
| C-H | C#CCCC#CC([CH2])=O + hydrogen atom ([H]) | 402.1 |
| C-H | C#C[CH]CC#CC(C)=O + hydrogen atom ([H]) | 378.1 |
| C-H | C#CC[CH]C#CC(C)=O + hydrogen atom ([H]) | 370.8 |
| C-C | C#CCCC#C[C]=O + methyl radical ([CH3]) | 350.4 |
| C-C | C#C[CH2] + [CH2]C#CC(C)=O | 277.7 |

**C#CCCC#CCC=C**

| bond | radicals formed | enthalpy of homolysis (kJ/mol) |
| --- | --- | --- |
| C-H | [C]#CCCC#CCC=C + hydrogen atom ([H]) | 557.8 |
| C-C | [C]#C + [CH2]CC#CCC=C | 526.3 |
| C-C | C#CC[CH2] + [C]#CCC=C | 524.2 |
| C-H | [CH]=CCC#CCCC#C + hydrogen atom ([H]) | 467.4 |
| C-C | [C]#CCCC#C + allyl radical ([CH2]C=C) | 459.6 |
| C-H | C#CCCC#CC[C]=C + hydrogen atom ([H]) | 456.3 |
| C-H | C#C[CH]CC#CCC=C + hydrogen atom ([H]) | 377.3 |
| C-H | C#CC[CH]C#CCC=C + hydrogen atom ([H]) | 376.2 |
| C-C | C#CCCC#C[CH2] + vinyl radical ([CH]=C) | 372.7 |
| C-H | C#CCCC#C[CH]C=C + hydrogen atom ([H]) | 328.7 |
| C-C | C#C[CH2] + [CH2]C#CCC=C | 281.6 |

**C#CCCC#CN(C)C**

| bond | radicals formed | enthalpy of homolysis (kJ/mol) |
| --- | --- | --- |
| C-H | [C]#CCCC#CN(C)C + hydrogen atom ([H]) | 557.1 |
| C-C | [C]#C + [CH2]CC#CN(C)C | 527.3 |
| C-N | [C]#CCCC#C + C[N]C | 469.8 |
| C-C | C#CC[CH2] + [C]#CN(C)C | 435.4 |
| C-H | C#CCCC#CN([CH2])C + hydrogen atom ([H]) | 390.7 |
| C-H | C#C[CH]CC#CN(C)C + hydrogen atom ([H]) | 377.1 |
| C-H | C#CC[CH]C#CN(C)C + hydrogen atom ([H]) | 368.6 |
| C-N | C#CCCC#C[N]C + methyl radical ([CH3]) | 279.5 |
| C-C | C#C[CH2] + [CH2]C#CN(C)C | 271.8 |

**C#CCCC#COc1ccccc1**

| bond | radicals formed | enthalpy of homolysis (kJ/mol) |
| --- | --- | --- |
| C-H | [C]#CCCC#COc1ccccc1 + hydrogen atom ([H]) | 557.8 |
| C-C | [C]#C + [CH2]CC#COc1ccccc1 | 527.9 |
| C-C | C#CC[CH2] + [C]#COc1ccccc1 | 493.6 |
| C-H | C#CCCC#COc1[c]cccc1 + hydrogen atom ([H]) | 481.4 |
| C-H | C#CCCC#COc1cc[c]cc1 + hydrogen atom ([H]) | 475.3 |
| C-H | C#CCCC#COc1c[c]ccc1 + hydrogen atom ([H]) | 471.5 |
| C-O | [C]#CCCC#C + phenoxy radical ([O]c1ccccc1) | 385.9 |
| C-H | C#C[CH]CC#COc1ccccc1 + hydrogen atom ([H]) | 380.5 |
| C-H | C#CC[CH]C#COc1ccccc1 + hydrogen atom ([H]) | 374.8 |
| C-C | C#C[CH2] + [CH2]C#COc1ccccc1 | 282.7 |
| C-O | C#CCCC#C[O] + phenyl radical ([c]1ccccc1) | 278.3 |

**C#CCCC(=O)O**

| bond | radicals formed | enthalpy of homolysis (kJ/mol) |
| --- | --- | --- |
| C-H | [C]#CCCC(=O)O + hydrogen atom ([H]) | 558.3 |
| C-C | [C]#C + [CH2]CC(=O)O | 522.7 |
| O-H | C#CCCC([O])=O + hydrogen atom ([H]) | 462.3 |
| C-O | C#CCC[C]=O + hydroxyl radical ([OH]) | 458.2 |
| C-H | C#CC[CH]C(=O)O + hydrogen atom ([H]) | 399.1 |
| C-C | C#CC[CH2] + O=[C]O | 391.9 |
| C-H | C#C[CH]CC(=O)O + hydrogen atom ([H]) | 375.2 |
| C-C | C#C[CH2] + [CH2]C(=O)O | 314.1 |

**C#CCNC(C)=O**

| bond | radicals formed | enthalpy of homolysis (kJ/mol) |
| --- | --- | --- |
| C-H | [C]#CCNC(C)=O + hydrogen atom ([H]) | 559.5 |
| C-C | [C]#C + [CH2]NC(C)=O | 486.7 |
| N-H | C#CC[N]C(C)=O + hydrogen atom ([H]) | 453.4 |
| C-H | C#CCNC([CH2])=O + hydrogen atom ([H]) | 412.3 |
| C-N | C#CC[NH] + acetyl radical (C[C]=O) | 402.7 |
| C-C | C#CCN[C]=O + methyl radical ([CH3]) | 371.3 |
| C-H | C#C[CH]NC(C)=O + hydrogen atom ([H]) | 344.1 |
| C-N | C#C[CH2] + CC([NH])=O | 344.1 |

**C#CCOc1ccccc1**

| bond | radicals formed | enthalpy of homolysis (kJ/mol) |
| --- | --- | --- |
| C-H | [C]#CCOc1ccccc1 + hydrogen atom ([H]) | 558.1 |
| C-C | [C]#C + [CH2]Oc1ccccc1 | 500.6 |
| C-H | C#CCOc1cc[c]cc1 + hydrogen atom ([H]) | 475.5 |
| C-H | C#CCOc1[c]cccc1 + hydrogen atom ([H]) | 471.2 |
| C-H | C#CCOc1c[c]ccc1 + hydrogen atom ([H]) | 470.6 |
| C-O | C#CC[O] + phenyl radical ([c]1ccccc1) | 426.3 |
| C-H | C#C[CH]Oc1ccccc1 + hydrogen atom ([H]) | 360.7 |
| C-O | C#C[CH2] + phenoxy radical ([O]c1ccccc1) | 219.3 |